**Acidities, calculated (isolated molecules, 298.15 K, machine-learned potential, ±2 kJ/mol)**

**NC(CC=O)C[N+](=O)[O-]**

ion formed: atom; deprotonation enthalpy (kJ/mol)
NC([CH-][N+](=O)[O-])CC=O: C; 1453
NC([CH-]C=O)C[N+](=O)[O-]: C; 1456
[NH-]C(CC=O)C[N+](=O)[O-]: N; 1557

**CC(=O)NC1=CCC1**

CC(=O)[N-]C1=CCC1: N; 1469
[CH2-]C(=O)NC1=CCC1: C; 1545

**CS(=O)(=O)COC(=S)CCF**

CS(=O)(=O)[CH-]OC(=S)CCF: C; 1477
[CH2-]S(=O)(=O)COC(=S)CCF: C; 1479